Enthalpies of isomers, calculated (isolated molecules, 298.15 K):

C14H18O2S (±1.1 kJ/mol)

isomer	relative enthalpy (kJ/mol)
O=S(=O)(c1ccccc1)[C@H]1CCC[C@H]2C[C@@H]2C1	47.7
O=S(=O)(c1ccccc1)[C@H]1CCC[C@H]2C[C@H]2C1	0.0
O=S(=O)(c1ccccc1)[C@H]1CCC[C@@H]2C[C@H]2C1	49.3
O=S(=O)(c1ccccc1)[C@H]1CCC[C@@H]2C[C@@H]2C1	6.5

C10H16O (±0.9 kJ/mol)

isomer	relative enthalpy (kJ/mol)
CC[C@@H]1C=C[C@H](CCO)C=C1	0.0
CC[C@@H]1C=C[C@@H](CCO)C=C1	0.8

C10H14OS (±2 kJ/mol)

isomer	relative enthalpy (kJ/mol)
CC(=O)c1ccc(C(C)(C)C)s1	0.0
CC(=O)c1cscc1C(C)(C)C	22.6

C10H12FNO2 (±3 kJ/mol)

isomer	relative enthalpy (kJ/mol)
O=[N+]([O-])c1ccc(CCCCF)cc1	304.4
O=CN(CCF)COc1ccccc1	91.8
CO/C(COc1ccccc1)=N/CF	164.7
N=C(Cc1ccc(F)cc1)OCCO	90.7
CC(=O)N[C@H](F)COc1ccccc1	42.0
COCN(C=O)Cc1ccc(F)cc1	94.7
NC[C@H](Cc1ccc(F)cc1)C(=O)O	0.0
NC[C@H](CC(=O)O)c1ccc(F)cc1	0.9
COc1ccc(C[C@H](F)C(N)=O)cc1	31.0
O=N[C@H](CCCO)c1ccc(F)cc1	292.4
COC(=O)[C@H](F)Cc1ccc(N)cc1	33.1
COc1ccc(CN(C=O)CF)cc1	87.5

C4H6BrNO2 (±0.8 kJ/mol)

isomer	relative enthalpy (kJ/mol)
N#C[C@H](O)[C@@H](O)CBr	0.5
N#C[C@H](O)[C@H](O)CBr	0.0

C7H10O4 (±0.9 kJ/mol)

isomer	relative enthalpy (kJ/mol)
CC(=O)/C=C/C(=O)OCCO	0.0
CC(=O)/C=C\C(=O)OCCO	7.3

C7H11NOSi (±0.8 kJ/mol)

isomer	relative enthalpy (kJ/mol)
C=C[C@H]([SiH3])O/C=C/CC#N	1.9
C=C[C@H]([SiH3])O/C=C\CC#N	0.0

C7H12N2 (±1.7 kJ/mol)

isomer	relative enthalpy (kJ/mol)
C=C(C)[C@H](C#N)CCN	99.3
CC#CCC(=N)N(C)C	219.9
N#C[C@@H]1CC[C@@H](N)CC1	16.2
CC(C)(C)c1ncc[nH]1	0.0